Reaction enthalpies from bond strengths (computed, gas phase, 298.15 K, bond dissociation enthalpies in kcal/mol, from a machine-learned potential, ±0.5 kcal/mol)

CC(C)CNCC(N)=O + chlorine, ClCl → NC(=O)Cl + CC(C)CNCCl
Broken: C-C in CC(C)CNCC(N)=O 81.3, Cl-Cl in chlorine, ClCl 57.8
Formed: C-Cl in NC(=O)Cl 84.4, C-Cl in CC(C)CNCCl 81.8
ΔH = 139.1 - 166.2 = -27.1 kcal/mol

CC(C)CNCCO + hydrogen peroxide, OO → OCO + CC(C)CNCO
Broken: C-C in CC(C)CNCCO 80.6, O-O in hydrogen peroxide, OO 50.1
Formed: C-O in OCO 98.7, C-O in CC(C)CNCO 91.0
ΔH = 130.7 - 189.7 = -59.0 kcal/mol